## Electron affinities of radicals, calculated (gas phase, 298.15 K, from a machine-learned potential, ±0.5 kcal/mol)

radical                           anion                              electron affinity (kcal/mol)
[CH2]C(=O)Oc1cc(CC)cc(SC)c1       [CH2-]C(=O)Oc1cc(CC)cc(SC)c1       52.1
Cc1cc(C[O])on1                    Cc1cc(C[O-])on1                    55.9
[NH]C(=O)C(O)C(=O)OC[N+](=O)[O-]  [NH-]C(=O)C(O)C(=O)OC[N+](=O)[O-]  90.0
NC(=O)[C](O)C(=O)OC[N+](=O)[O-]   NC(=O)[C-](O)C(=O)OC[N+](=O)[O-]   58.9
NC(=O)C([O])C(=O)OC[N+](=O)[O-]   NC(=O)C([O-])C(=O)OC[N+](=O)[O-]   77.7
[C]#CCC(=O)ON=C                   [C-]#CCC(=O)ON=C                   77.6
C#C[CH]C(=O)ON=C                  C#C[CH-]C(=O)ON=C                  51.3
CC(C)(C[NH])CS(C)(=O)=O           CC(C)(C[NH-])CS(C)(=O)=O           36.4
CC(C)([CH]S(C)(=O)=O)CN           CC(C)([CH-]S(C)(=O)=O)CN           49.3
[CH2]S(=O)(=O)CC(C)(C)CN          [CH2-]S(=O)(=O)CC(C)(C)CN          54.5
COC(=O)[CH]C=NCC#N                COC(=O)[CH-]C=NCC#N                64.1
COC(=O)CC=N[CH]C#N                COC(=O)CC=N[CH-]C#N                45.7
C=C(C)[C]1CCC(CC(C)=O)C1=O        C=C(C)[C-]1CCC(CC(C)=O)C1=O        47.4
C=C(C)C1CC[C](CC(C)=O)C1=O        C=C(C)C1CC[C-](CC(C)=O)C1=O        50.5
C=C(C)C1CCC([CH]C(C)=O)C1=O       C=C(C)C1CCC([CH-]C(C)=O)C1=O       49.4
[CH2]C(=O)CC1CCC(C(=C)C)C1=O      C=C(C)C1CCC(CC([CH2-])=O)C1=O      52.3